**Computed vibrations (isolated molecules, harmonic)**

**O=C(O)[C@@H]1N[C@@H]1C1CC1, C6H9NO2**

Frequencies (harmonic, cm-1): 55, 83, 140, 190, 268, 288, 407, 433, 501, 612, 658, 760, 778, 809, 840, 858, 887, 920, 948, 997, 1050, 1058, 1078, 1108, 1143, 1163, 1166, 1202, 1207, 1227, 1276, 1299, 1330, 1342, 1457, 1475, 1482, 1524, 1800, 3132, 3145, 3150, 3193, 3196, 3232, 3246, 3469, 3772
Zero-point energy: 391 kJ/mol
Entropy at 298.15 K (vibrations below 60 cm^-1 counted as 60): 382.1 J/(mol K)
Rotational constants (GHz): 2.961, 1.081, 0.974

**O=C(O)[C@@H]1N[C@H]1C1CC1, C6H9NO2**

Frequencies (harmonic, cm-1): 55, 87, 119, 157, 274, 304, 348, 461, 488, 607, 653, 751, 786, 824, 851, 880, 890, 922, 959, 1010, 1051, 1057, 1068, 1079, 1130, 1156, 1168, 1199, 1204, 1223, 1276, 1294, 1308, 1345, 1436, 1475, 1501, 1529, 1801, 3133, 3146, 3150, 3180, 3201, 3233, 3246, 3487, 3770
Zero-point energy: 390 kJ/mol
Entropy at 298.15 K (vibrations below 60 cm^-1 counted as 60): 385.4 J/(mol K)
Rotational constants (GHz): 3.747, 0.867, 0.807

**O=Cc1ccc(Cl)cc1, C7H5ClO**

Frequencies (harmonic, cm-1): 84, 164, 180, 305, 307, 357, 419, 489, 549, 636, 711, 714, 836, 845, 852, 969, 997, 1023, 1034, 1117, 1117, 1184, 1231, 1315, 1327, 1410, 1443, 1527, 1621, 1641, 1756, 2933, 3179, 3203, 3216, 3218
Zero-point energy: 263 kJ/mol
Entropy at 298.15 K (vibrations below 60 cm^-1 counted as 60): 363.9 J/(mol K)
Rotational constants (GHz): 5.097, 0.696, 0.612